**Geometry and vibrations, calculated (isolated molecules, Å, at the energy minimum)**

O[C@@H](c1nccs1)[C@@H]1CN[C@@H]2CCCC[C@H]2C1, C13H20N2OS

37
O[C@@H](c1nccs1)[C@@H]1CN[C@@H]2CCCC[C@H]2C1
H 1.6999 -2.3182 -1.2856
C -2.3685 -0.2148 0.2444
H -1.7158 -1.7105 1.2664
C -1.3773 0.1936 -2.0506
H 2.2009 0.9325 1.2633
H 3.0940 -1.3081 0.7051
H -2.1791 1.6498 -0.7070
H 4.1034 -1.7545 -1.5058
C 3.3209 -0.4655 0.0449
H 2.0262 -1.7429 -2.9151
C 1.9979 -1.4394 -1.8683
C 3.3670 -0.9568 -1.3989
N -0.3472 -0.8259 -2.1918
H -0.6254 -1.6351 -1.6477
S -3.2645 1.8552 1.9881
C 0.9414 -0.3619 -1.6880
C -2.5678 0.3185 1.6383
H -1.1104 1.0232 -2.7113
H 3.6949 -0.1361 -2.0443
C -0.1975 1.1580 -0.0526
H -2.3227 -0.2146 -2.4135
H 0.1279 2.0632 -0.5772
C -3.0512 1.5520 3.6634
C -1.5561 0.7496 -0.6297
N -2.2064 -0.3624 2.6865
H 2.5161 1.4872 -0.3737
H -2.2295 -0.1060 4.7936
H -3.3554 -0.3160 -0.2237
O -1.7835 -1.4984 0.3253
C -2.4775 0.3329 3.8413
H 4.2970 -0.0811 0.3451
C 2.2502 0.6059 0.2214
H -3.3474 2.2689 4.4089
C 0.8852 0.0981 -0.2282
H 1.2244 0.5067 -2.3010
H -0.2897 1.4303 1.0028
H 0.6257 -0.7775 0.3753

Frequencies (harmonic, cm-1): 24, 38, 67, 91, 121, 174, 202, 218, 258, 284, 296, 333, 340, 368, 406, 410, 412, 439, 456, 504, 511, 538, 561, 605, 648, 736, 770, 777, 793, 804, 831, 841, 870, 874, 890, 895, 903, 910, 945, 964, 976, 1010, 1041, 1062, 1070, 1081, 1092, 1101, 1122, 1140, 1153, 1164, 1169, 1198, 1209, 1221, 1231, 1256, 1266, 1290, 1307, 1311, 1319, 1336, 1347, 1355, 1364, 1368, 1378, 1381, 1386, 1393, 1401, 1405, 1407, 1450, 1481, 1488, 1489, 1491, 1493, 1496, 1506, 1518, 1544, 2964, 2984, 2994, 3001, 3006, 3009, 3018, 3022, 3022, 3029, 3050, 3059, 3071, 3073, 3077, 3085, 3236, 3266, 3509, 3704
Zero-point energy: 202.4 kcal/mol
Entropy at 298.15 K (vibrations below 60 cm^-1 counted as 60): 510.2 J/(mol K)
Rotational constants (GHz): 0.860, 0.251, 0.226

O[C@@H](c1nccs1)[C@@H]1CN[C@H]2CCCC[C@@H]2C1, C13H20N2OS

37
O[C@@H](c1nccs1)[C@@H]1CN[C@H]2CCCC[C@@H]2C1
C -0.5592 -1.0101 -0.0174
C 0.5324 -0.9706 -1.0814
C -0.9975 -0.8012 2.4993
H 2.5475 0.0346 0.5272
H -0.7539 -0.4350 -2.7103
C -1.9438 0.3724 2.5696
C 0.0250 -0.7154 1.3591
S -3.1900 0.7008 1.4239
C -3.6440 2.0839 2.3294
H 0.0637 1.4282 1.1428
C 1.0966 -1.1715 -3.5269
H -0.5575 -0.1331 4.2519
H 2.6846 0.1443 -4.1754
H -1.3156 -0.2615 -0.2775
C -0.0146 -1.2114 -2.4838
O -0.3142 -0.9083 3.7293
H 0.7504 -1.5020 1.5935
H -1.0561 -1.9851 -0.0235
H -1.5914 -1.7100 2.3519
H -0.5419 -2.1677 -2.5185
H 1.2639 -1.7588 -0.8543
C 0.7735 0.6167 1.3345
H 2.8988 1.3726 -1.9966
C 2.3950 0.4073 -2.0522
H 0.5544 1.1570 -1.2655
N -1.8830 1.2261 3.5516
C 1.2788 0.3672 -1.0215
H -4.4548 2.7196 2.0199
H 1.7878 -1.9998 -3.3444
N 1.8022 0.6851 0.3026
H 1.2316 0.8097 2.3038
H 3.1356 -0.3585 -1.7942
H 1.1957 0.9641 -3.7433
C 1.8632 0.1456 -3.4577
H -2.9073 2.9810 4.1610
C -2.8409 2.2015 3.4195
H 0.6851 -1.3175 -4.5265

Frequencies (harmonic, cm-1): 25, 44, 48, 107, 141, 144, 195, 221, 234, 258, 292, 331, 338, 351, 394, 403, 416, 445, 476, 497, 520, 541, 575, 595, 620, 707, 737, 754, 778, 788, 809, 862, 865, 876, 890, 897, 904, 912, 948, 980, 1007, 1049, 1062, 1070, 1072, 1081, 1093, 1106, 1120, 1131, 1142, 1166, 1176, 1194, 1206, 1206, 1235, 1249, 1277, 1290, 1294, 1316, 1323, 1335, 1339, 1349, 1355, 1360, 1375, 1383, 1388, 1395, 1397, 1404, 1409, 1453, 1483, 1484, 1486, 1492, 1492, 1496, 1500, 1508, 1540, 2969, 2981, 3004, 3006, 3007, 3010, 3013, 3019, 3024, 3024, 3052, 3062, 3076, 3079, 3086, 3100, 3235, 3266, 3490, 3722
Zero-point energy: 202.2 kcal/mol
Entropy at 298.15 K (vibrations below 60 cm^-1 counted as 60): 512.9 J/(mol K)
Rotational constants (GHz): 0.860, 0.231, 0.215

O[C@@H](c1nccs1)[C@@H]1CN[C@H]2CCCC[C@H]2C1, C13H20N2OS

37
O[C@@H](c1nccs1)[C@@H]1CN[C@H]2CCCC[C@H]2C1
H 1.0935 -3.3960 4.4331
O -0.8379 -3.3255 -0.0241
H 3.1631 1.7518 -2.2402
N -0.1117 1.4779 0.3980
C 1.4762 0.4398 -1.9054
C -1.1903 -2.1613 0.6999
C 0.0572 3.0673 -1.4834
C 2.1911 1.7856 -1.7472
C -0.4301 -0.9338 0.1876
C -0.8093 0.3270 0.9563
H -0.3314 -1.6009 -1.8606
H 1.8374 -0.2506 -1.1438
C -0.9254 -2.3926 2.1627
H 1.8796 3.8490 -2.3359
C 0.2212 -2.9951 3.9425
N 0.2050 -2.8932 2.5741
H 1.0744 2.6711 -3.3506
H -2.2610 -2.0123 0.5417
H 2.3677 1.9803 -0.6885
C -0.5175 1.7328 -0.9840
C 1.3326 2.9059 -2.3142
H 0.2717 3.6937 -0.6134
S -2.0442 -2.0242 3.4178
H -1.7783 -0.6901 -1.4586
H -1.6179 1.7761 -1.0480
H -0.0164 -3.6463 0.3633
H -0.4400 0.7221 -2.8458
H 1.7346 -0.0025 -2.8702
C -0.6940 -0.7361 -1.3047
H -1.9067 0.4504 0.9095
C -0.9053 -2.5663 4.5760
C -0.0593 0.5498 -1.8346
H -1.1161 -2.5498 5.6307
H -0.7001 3.5930 -2.0660
H -0.3122 2.2952 0.9600
H 0.6324 -1.1250 0.3595
H -0.5325 0.2328 2.0066

Frequencies (harmonic, cm-1): 31, 37, 55, 76, 92, 157, 188, 202, 240, 267, 271, 300, 321, 336, 377, 401, 410, 454, 466, 525, 542, 551, 602, 648, 662, 681, 734, 765, 778, 786, 818, 827, 873, 879, 892, 902, 906, 927, 950, 962, 1001, 1035, 1047, 1055, 1079, 1080, 1107, 1114, 1128, 1130, 1142, 1154, 1167, 1178, 1209, 1211, 1231, 1262, 1269, 1286, 1301, 1309, 1320, 1331, 1347, 1351, 1358, 1367, 1374, 1378, 1387, 1392, 1398, 1404, 1425, 1443, 1472, 1476, 1489, 1491, 1498, 1502, 1502, 1512, 1541, 2898, 2908, 3004, 3020, 3026, 3026, 3036, 3042, 3045, 3058, 3074, 3079, 3083, 3085, 3091, 3098, 3232, 3267, 3517, 3783
Zero-point energy: 202.3 kcal/mol
Entropy at 298.15 K (vibrations below 60 cm^-1 counted as 60): 519.9 J/(mol K)
Rotational constants (GHz): 0.989, 0.214, 0.204

CC(=O)C/N=C\C(C)(C)C, C8H15NO

25
CC(=O)C/N=C\C(C)(C)C
H 0.4771 0.8266 -2.1255
N 0.5285 0.9651 1.0104
H -0.3073 2.7068 0.3051
H 1.0534 -0.6491 -2.8926
H -1.2565 0.7231 3.0130
C -0.5614 1.6429 0.3357
H 1.5647 -2.6963 0.1310
H -1.1024 2.4590 2.9233
H -0.7837 1.3191 -0.6768
C 1.7534 -2.0681 -0.7403
C 1.1410 -0.0253 -2.0019
H -0.8484 -1.9885 0.0694
C -0.6292 -1.3845 -0.8118
C -1.8488 1.5358 1.1418
C -1.7405 1.6240 2.6371
H 1.8722 -0.4895 1.1393
C 0.8111 -0.8621 -0.7612
H 1.6071 -2.6745 -1.6337
O -2.9073 1.4002 0.5694
H 2.1638 0.3490 -1.9523
H 2.7964 -1.7504 -0.7112
H -0.7516 -2.0191 -1.6908
H -2.7318 1.7246 3.0671
H -1.3722 -0.5925 -0.8665
C 1.0724 -0.0764 0.5221

Frequencies (harmonic, cm-1): 23, 38, 84, 125, 163, 195, 214, 231, 277, 289, 297, 378, 386, 394, 420, 499, 514, 586, 640, 772, 807, 897, 915, 917, 954, 955, 966, 1000, 1050, 1058, 1063, 1097, 1215, 1250, 1253, 1269, 1285, 1332, 1398, 1404, 1408, 1425, 1446, 1465, 1475, 1484, 1492, 1493, 1496, 1513, 1519, 1526, 1706, 1773, 3029, 3031, 3034, 3037, 3052, 3070, 3102, 3105, 3107, 3115, 3123, 3124, 3135, 3147, 3167
Zero-point energy: 137.5 kcal/mol
Entropy at 298.15 K (vibrations below 60 cm^-1 counted as 60): 449.9 J/(mol K)
Rotational constants (GHz): 2.448, 0.723, 0.681

c1ccc(O[C@@H]2CNC[C@@H]3CSS[C@@H]32)nc1, C11H14N2OS2

30
c1ccc(O[C@@H]2CNC[C@@H]3CSS[C@@H]32)nc1
H -2.8301 -0.3647 0.8377
C 1.7811 -4.0386 0.5062
C -1.8127 2.5308 -0.4878
H 0.1195 4.1707 -1.4706
C 2.6971 -3.3789 1.3308
C 0.4832 3.1481 -1.3680
H -3.4759 1.8540 0.4750
C 0.1125 0.8969 -0.4590
H 3.5782 -3.8766 1.7054
S 0.0533 0.4130 -2.2268
H -2.5252 -0.0006 -0.8735
H -0.5240 0.1081 1.4154
C -0.7810 -0.0266 0.3646
N 1.3714 -1.3779 1.2245
C 0.5198 -2.0234 0.4509
H -2.0792 3.5657 -0.2721
S 0.2745 2.3537 -2.9893
H 1.9378 -5.0700 0.2247
H 1.5399 3.1696 -1.1071
C 0.6725 -3.3586 0.0531
O -0.5864 -1.3951 -0.0038
C -0.3079 2.3622 -0.3351
H 3.1277 -1.5084 2.2879
H -0.0277 2.7052 0.6652
N -2.4841 1.6634 0.4739
H -0.0701 -3.8119 -0.5853
H -2.0989 2.3128 -1.5248
C -2.2538 0.2600 0.1575
H 1.1417 0.7788 -0.1247
C 2.4465 -2.0616 1.6552

Frequencies (harmonic, cm-1): 31, 47, 58, 78, 136, 164, 190, 230, 281, 284, 328, 348, 369, 419, 451, 494, 507, 529, 555, 594, 630, 634, 644, 705, 719, 749, 793, 818, 856, 870, 881, 920, 956, 980, 990, 1006, 1006, 1009, 1036, 1058, 1074, 1081, 1111, 1122, 1144, 1160, 1181, 1197, 1214, 1231, 1257, 1284, 1290, 1310, 1318, 1323, 1330, 1344, 1359, 1384, 1391, 1438, 1470, 1478, 1489, 1504, 1510, 1512, 1622, 1650, 2986, 2990, 3037, 3058, 3080, 3081, 3092, 3102, 3114, 3180, 3196, 3218, 3223, 3547
Zero-point energy: 153.0 kcal/mol
Entropy at 298.15 K (vibrations below 60 cm^-1 counted as 60): 494.3 J/(mol K)
Rotational constants (GHz): 0.840, 0.273, 0.245

c1ccc(O[C@@H]2CNC[C@H]3CSS[C@@H]32)nc1, C11H14N2OS2

30
c1ccc(O[C@@H]2CNC[C@H]3CSS[C@@H]32)nc1
H -0.3213 4.4197 -2.3436
C -0.1544 -0.9448 1.1178
C -0.2016 -2.9556 -0.3589
H 2.2031 -2.2281 0.6383
H 0.7592 -2.0135 -1.8810
N 1.0103 -2.5130 -1.0370
H 1.7172 0.1393 1.0330
H -3.1565 -2.2384 0.2841
H 0.2008 -1.5539 1.9551
H -2.1669 -3.2560 1.3457
S -1.2565 0.3170 1.8188
H -0.7931 -3.5515 -1.0543
H 0.0911 -3.6146 0.4649
C 1.8180 -1.6413 -0.1992
H -1.3278 -1.1527 -0.6317
S -2.5840 -1.1662 2.3890
N 0.7540 2.2088 0.6342
O 0.7078 0.3692 -0.7568
H 2.6699 -1.2877 -0.7777
C 0.1559 2.4463 -1.6798
C 0.5434 1.6975 -0.5613
H 0.0010 1.9548 -2.6280
C 0.1969 4.3684 -0.2497
H 0.0680 5.4256 -0.0769
C -1.0304 -1.7968 0.1985
C -2.2890 -2.2517 0.9395
H 0.7526 3.9194 1.7750
C 0.5791 3.5329 0.7797
C 1.0721 -0.4356 0.3720
C -0.0188 3.8027 -1.5095

Frequencies (harmonic, cm-1): 35, 44, 66, 92, 126, 171, 188, 228, 252, 301, 323, 342, 395, 418, 438, 460, 505, 526, 543, 583, 625, 630, 716, 724, 748, 770, 791, 806, 848, 872, 878, 919, 924, 956, 980, 989, 1005, 1007, 1044, 1058, 1064, 1082, 1117, 1121, 1125, 1156, 1160, 1184, 1222, 1250, 1260, 1286, 1293, 1312, 1323, 1330, 1337, 1352, 1369, 1383, 1392, 1404, 1471, 1478, 1489, 1493, 1504, 1510, 1624, 1648, 3016, 3026, 3041, 3056, 3057, 3088, 3106, 3108, 3119, 3182, 3195, 3217, 3222, 3524
Zero-point energy: 153.0 kcal/mol
Entropy at 298.15 K (vibrations below 60 cm^-1 counted as 60): 492.8 J/(mol K)
Rotational constants (GHz): 0.686, 0.340, 0.260